Proton affinities of CN(C)c1cc(S(C)(=O)=O)[nH]n1, computed (gas phase, 298.15 K, ±0.02 eV)

ion formed	atom	proton affinity (eV)
CN(C)c1cc(S(C)(=O)=O)[nH][nH+]1	N	9.450
C[NH+](C)c1cc(S(C)(=O)=O)[nH]n1	N	9.425
CN(C)c1cc(S(C)(=O)=[OH+])[nH]n1	O	8.399